Calculated conformers (isolated molecules, atoms numbered as in the SMILES, hydrogens last, ±0.004 eV):

**COc1ccc(O[C@H]2C[C@H](Cl)[C@@H]3[C@@H](CF)CC[C@H]32)cc1**

conformer: shape | ΔE (eV)
1: C1-O2-C3-C4 -180°; C5-C6-O7-C8 -174°; C6-O7-C8-C9 161°; C12-C13-C14-F15 -60° | 0.000
2: C1-O2-C3-C4 -179°; C5-C6-O7-C8 -178°; C6-O7-C8-C9 73°; C12-C13-C14-F15 -59° | 0.000
3: C1-O2-C3-C4 1°; C5-C6-O7-C8 -177°; C6-O7-C8-C9 72°; C12-C13-C14-F15 57° | 0.011
4: C1-O2-C3-C4 -1°; C5-C6-O7-C8 180°; C6-O7-C8-C9 73°; C12-C13-C14-F15 -60° | 0.013
5: C1-O2-C3-C4 -179°; C5-C6-O7-C8 177°; C6-O7-C8-C9 75°; C12-C13-C14-F15 177° | 0.021

**N[C@]1(NO)CC[C@H](OC(F)(F)F)c2[nH]nnc21**

1: H18-N1-C2-N3 57°; N1-C2-N3-O4 46°; C2-N3-O4-H21 85°; C6-C7-O8-C9 141°; C7-O8-C9-F10 177°; hydrogen bond O4-H···N16 2.25 Å | 0.000
2: H18-N1-C2-N3 -62°; N1-C2-N3-O4 56°; C2-N3-O4-H21 106°; C6-C7-O8-C9 142°; C7-O8-C9-F10 -64° | 0.012
3: H18-N1-C2-N3 44°; N1-C2-N3-O4 173°; C2-N3-O4-H21 129°; C6-C7-O8-C9 73°; C7-O8-C9-F10 168° | 0.021
4: H18-N1-C2-N3 46°; N1-C2-N3-O4 174°; C2-N3-O4-H21 130°; C6-C7-O8-C9 141°; C7-O8-C9-F10 175° | 0.035
5: H18-N1-C2-N3 58°; N1-C2-N3-O4 -71°; C2-N3-O4-H21 126°; C6-C7-O8-C9 139°; C7-O8-C9-F10 -65° | 0.058

**N[C@]1(NO)CC[C@@H](OC(F)(F)F)c2[nH]nnc21**

1: H18-N1-C2-N3 48°; N1-C2-N3-O4 -49°; C2-N3-O4-H21 -124°; C6-C7-O8-C9 -144°; C7-O8-C9-F10 -55° | 0.000
2: H18-N1-C2-N3 154°; N1-C2-N3-O4 -48°; C2-N3-O4-H21 40°; C6-C7-O8-C9 -141°; C7-O8-C9-F10 -57°; hydrogen bond O4-H···N1 2.06 Å | 0.009
3: H18-N1-C2-N3 48°; N1-C2-N3-O4 60°; C2-N3-O4-H21 56°; C6-C7-O8-C9 -141°; C7-O8-C9-F10 -175°; hydrogen bond O4-H···N16 2.03 Å | 0.031
4: H18-N1-C2-N3 -176°; N1-C2-N3-O4 57°; C2-N3-O4-H21 108°; C6-C7-O8-C9 -140°; C7-O8-C9-F10 62° | 0.085
5: H18-N1-C2-N3 -58°; N1-C2-N3-O4 -179°; C2-N3-O4-H21 -111°; C6-C7-O8-C9 -141°; C7-O8-C9-F10 64° | 0.095

**CC(=O)O[C@H]1CN1c1ccco1**

1: C1-C2-O4-C5 177°; C2-O4-C5-C6 -156°; C6-N7-C8-C9 152° | 0.000
2: C1-C2-O4-C5 174°; C2-O4-C5-C6 -157°; C6-N7-C8-C9 151° | 0.040
3: C1-C2-O4-C5 179°; C2-O4-C5-C6 91°; C6-N7-C8-C9 36° | 0.048
4: C1-C2-O4-C5 180°; C2-O4-C5-C6 96°; C6-N7-C8-C9 146° | 0.053

**COC(=O)c1nc(B(O)O/C=N/O)ns1**

1: C1-O2-C3-O4 0°; O2-C3-C5-N6 179°; N6-C7-B8-O9 0°; C7-B8-O9-H19 0°; C7-B8-O10-C11 -179° | 0.000
2: C1-O2-C3-O4 0°; O2-C3-C5-N6 -2°; N6-C7-B8-O9 180°; C7-B8-O9-H19 0°; C7-B8-O10-C11 -180° | 0.003
3: C1-O2-C3-O4 0°; O2-C3-C5-N6 0°; N6-C7-B8-O9 0°; C7-B8-O9-H19 0°; C7-B8-O10-C11 0°; hydrogen bond O9-H···N6 2.27 Å | 0.042
4: C1-O2-C3-O4 0°; O2-C3-C5-N6 -1°; N6-C7-B8-O9 -179°; C7-B8-O9-H19 0°; C7-B8-O10-C11 0°; hydrogen bond O9-H···N14 2.30 Å | 0.049
5: C1-O2-C3-O4 0°; O2-C3-C5-N6 179°; N6-C7-B8-O9 180°; C7-B8-O9-H19 0°; C7-B8-O10-C11 0°; hydrogen bond O9-H···N14 2.29 Å | 0.083

**O=C(C[C@]1(O)CNCOC1)[C@H]1CNC[C@H]2SCO[C@H]21**

1: O1-C2-C3-C4 83°; C2-C3-C4-O5 75°; C3-C4-O5-H22 -70°; O1-C2-C11-C12 172°; C3 on C4 axial; O5 on C4 equatorial; C2 on C11 equatorial; S16 on C15 equatorial; O18 on C19 axial; hydrogen bond O5-H···O18 1.89 Å | 0.000
2: O1-C2-C3-C4 -63°; C2-C3-C4-O5 -56°; C3-C4-O5-H22 51°; O1-C2-C11-C12 -11°; C3 on C4 axial; O5 on C4 equatorial; C2 on C11 equatorial; S16 on C15 equatorial; O18 on C19 axial; hydrogen bond O5-H···O18 1.98 Å | 0.109
3: O1-C2-C3-C4 -80°; C2-C3-C4-O5 -40°; C3-C4-O5-H22 -52°; O1-C2-C11-C12 56°; C3 on C4 axial; O5 on C4 equatorial; C2 on C11 equatorial; S16 on C15 equatorial; O18 on C19 axial; hydrogen bond O5-H···O18 1.88 Å | 0.160
4: O1-C2-C3-C4 100°; C2-C3-C4-O5 77°; C3-C4-O5-H22 67°; O1-C2-C11-C12 5°; C3 on C4 axial; O5 on C4 equatorial; C2 on C11 equatorial; S16 on C15 equatorial; O18 on C19 axial | 0.164
5: O1-C2-C3-C4 -27°; C2-C3-C4-O5 61°; C3-C4-O5-H22 -52°; O1-C2-C11-C12 -24°; hydrogen bond O5-H···O1 1.99 Å; hydrogen bond N7-H···O18 2.25 Å | 0.169